## Calculated conformers of O=C(CF)c1cccc(O)c1 (gas phase, atoms numbered as in the SMILES, hydrogens last, from a machine-learned potential, ±0.4 kJ/mol)

conformer: shape | relative energy (kJ/mol)
- 1: O1-C2-C3-F4 0°; O1-C2-C5-C6 180°; C8-C9-O10-H17 -179° | 0.0
- 2: O1-C2-C3-F4 -142°; O1-C2-C5-C6 12°; C8-C9-O10-H17 179° | 1.9
- 3: O1-C2-C3-F4 -140°; O1-C2-C5-C6 -165°; C8-C9-O10-H17 0° | 2.7
- 4: O1-C2-C3-F4 -1°; O1-C2-C5-C6 0°; C8-C9-O10-H17 -1° | 3.2
- 5: O1-C2-C3-F4 0°; O1-C2-C5-C6 180°; C8-C9-O10-H17 0° | 3.6